Bonds broken and formed (calculated, gas phase, 298.15 K, bond dissociation enthalpies in kJ/mol, ±2 kJ/mol)

N#CC1CCC(=O)C(F)C1 + hydrogen fluoride, F -> O=C1CCC(F)CC1F + hydrogen cyanide, C#N; broken C-C in N#CC1CCC(=O)C(F)C1 496.9, F-H in hydrogen fluoride, F 570.3; formed C-F in O=C1CCC(F)CC1F 479.2, C-H in hydrogen cyanide, C#N 528.3; ΔH 1067.2 - 1007.5 = 59.7 kJ/mol